Geometry, computed (gas phase, Å, at the energy minimum)

CSc1cccnc1C(N)=O, C7H8N2OS

19
CSc1cccnc1C(N)=O
H -3.86 -0.08 -0.80
H 0.38 -1.70 3.40
O -1.36 -1.03 1.76
C 1.81 1.09 -1.55
H -0.07 1.95 -2.13
C 0.46 -0.08 0.52
H 3.50 0.08 -0.65
C 2.43 0.28 -0.61
H -2.60 -1.13 -0.12
S -1.97 1.18 -0.23
C -2.80 -0.32 -0.80
N 1.77 -0.28 0.40
C -0.27 0.73 -0.38
H 2.38 1.53 -2.36
C 0.45 1.31 -1.43
H -2.49 -0.56 -1.82
H 1.69 -1.06 2.44
N 0.71 -1.11 2.66
C -0.18 -0.79 1.69

Rotational constants (GHz): 1.196, 1.024, 0.594

CSc1cccnc1CC#N, C8H8N2S

19
CSc1cccnc1CC#N
C 0.25 2.14 1.58
S 1.52 1.19 0.72
H -1.32 -3.40 -0.68
H -0.09 0.08 -3.00
H 0.73 3.06 1.91
H 1.29 0.83 -2.18
C 0.08 -0.48 -0.97
N -0.59 -1.58 -1.30
C -0.77 -2.52 -0.37
H 0.81 -1.13 2.27
H -0.11 1.59 2.45
C -0.54 1.74 -1.82
N -1.17 2.68 -1.60
C 0.25 0.53 -2.08
H -0.57 2.39 0.91
C 0.60 -0.27 0.32
C -0.30 -2.40 0.93
H -0.47 -3.19 1.65
C 0.40 -1.26 1.27

Rotational constants (GHz): 1.332, 0.906, 0.627

CSc1cccnc1CN, C7H10N2S

20
CSc1cccnc1CN
H -1.18 2.30 -2.21
S 1.18 -1.66 -0.44
H 1.12 -0.63 2.21
H 2.15 -0.92 -2.52
C -0.91 1.69 -1.36
H -1.54 -0.05 3.25
N -1.04 1.31 1.00
C -0.29 0.22 0.86
H -0.29 -1.61 1.95
H -0.25 0.87 3.48
C 1.60 -1.79 -2.18
C -1.34 2.03 -0.09
H 0.22 0.27 -2.50
H 2.23 -2.67 -2.26
N -0.53 -0.09 3.35
C 0.03 -0.58 2.11
C -0.13 0.55 -1.52
H 0.71 -1.94 -2.79
C 0.20 -0.20 -0.40
H -1.95 2.90 0.08

Rotational constants (GHz): 1.551, 1.001, 0.615